Bond strengths of CP(C)CC(=O)c1cnncn1 (calculated, gas phase, 298.15 K, ±2 kJ/mol)

bond,radicals formed,bond dissociation enthalpy (kJ/mol)
C-H,CP(C)CC(=O)c1[c]nncn1 + [H],463.1
C-H,CP(C)CC(=O)c1cnn[c]n1 + [H],462.1
C-H,[CH2]P(C)CC(=O)c1cnncn1 + [H],410.3
C-C,CP(C)C[C]=O + [c]1cnncn1,378.3
C-H,CP(C)[CH]C(=O)c1cnncn1 + [H],363.7
C-C,[CH2]P(C)C + O=[C]c1cnncn1,359.5
C-P,[CH3] + C[P]CC(=O)c1cnncn1,311.4
C-P,C[P]C + [CH2]C(=O)c1cnncn1,285.3